Calculated deprotonation enthalpies (gas phase, 298.15 K, machine-learned potential, ±2 kJ/mol)

**NNC12CNCCCOC1CCS2**

ion formed,atom,deprotonation enthalpy (kJ/mol)
NNC12C[N-]CCCOC1CCS2,N,1579
[NH-]NC12CNCCCOC1CCS2,N,1601

**NNC12CSCC(Oc3ccccc3)CC1(C(=O)O)CCS2**

ion formed,atom,deprotonation enthalpy (kJ/mol)
NNC12CSCC(Oc3ccccc3)CC1(C(=O)[O-])CCS2,O,1351

**NNC1C(C=O)C1C=O**

ion formed,atom,deprotonation enthalpy (kJ/mol)
NNC1[C-](C=O)C1C=O,C,1512
[NH-]NC1C(C=O)C1C=O,N,1596

**NNC1CC(Br)NN1**

ion formed,atom,deprotonation enthalpy (kJ/mol)
N[N-]C1CC(Br)NN1,N,1569

**NNC1CC(COc2csc(C(=O)O)n2)CNC1O**

ion formed,atom,deprotonation enthalpy (kJ/mol)
NNC1CC(COc2csc(C(=O)[O-])n2)CNC1O,O,1357
NNC1CC(COc2csc(C(=O)O)n2)CNC1[O-],O,1480
N[N-]C1CC(COc2csc(C(=O)O)n2)CNC1O,N,1543
NNC1CC(COc2csc(C(=O)O)n2)C[N-]C1O,N,1552

**NNC1CC(N)(CO)C1**

ion formed,atom,deprotonation enthalpy (kJ/mol)
NNC1CC(N)(C[O-])C1,O,1539
[NH-]C1(CO)CC(NN)C1,N,1572
N[N-]C1CC(N)(CO)C1,N,1604
[NH-]NC1CC(N)(CO)C1,N,1628